## Conformers (calculated, isolated molecules, atoms numbered as in the SMILES, hydrogens last, ±0.4 kJ/mol)

### C=CO[C@@H](/C=C/NC(C)=O)C1CC1

| conformer | shape | relative energy (kJ/mol) |
| --- | --- | --- |
| 1 | C1-C2-O3-C4 1°; C2-O3-C4-C5 77°; O3-C4-C5-C6 -129°; C5-C6-N7-C8 -179°; C6-N7-C8-C9 177° | 0.0 |
| 2 | C1-C2-O3-C4 179°; C2-O3-C4-C5 69°; O3-C4-C5-C6 -120°; C5-C6-N7-C8 -179°; C6-N7-C8-C9 177° | 2.8 |
| 3 | C1-C2-O3-C4 -6°; C2-O3-C4-C5 81°; O3-C4-C5-C6 8°; C5-C6-N7-C8 180°; C6-N7-C8-C9 -178° | 3.2 |
| 4 | C1-C2-O3-C4 -8°; C2-O3-C4-C5 81°; O3-C4-C5-C6 5°; C5-C6-N7-C8 176°; C6-N7-C8-C9 2° | 5.0 |
| 5 | C1-C2-O3-C4 -5°; C2-O3-C4-C5 79°; O3-C4-C5-C6 18°; C5-C6-N7-C8 -180°; C6-N7-C8-C9 177° | 5.5 |

### C=CO[C@@H](/C=C\NC(C)=O)C1CC1

| conformer | shape | relative energy (kJ/mol) |
| --- | --- | --- |
| 1 | C1-C2-O3-C4 -6°; C2-O3-C4-C5 76°; O3-C4-C5-C6 29°; C5-C6-N7-C8 -180°; C6-N7-C8-C9 179° | 0.0 |
| 2 | C1-C2-O3-C4 157°; C2-O3-C4-C5 160°; O3-C4-C5-C6 -6°; C5-C6-N7-C8 -179°; C6-N7-C8-C9 179° | 1.1 |
| 3 | C1-C2-O3-C4 -177°; C2-O3-C4-C5 73°; O3-C4-C5-C6 26°; C5-C6-N7-C8 -177°; C6-N7-C8-C9 180° | 1.3 |
| 4 | C1-C2-O3-C4 -2°; C2-O3-C4-C5 75°; O3-C4-C5-C6 -135°; C5-C6-N7-C8 177°; C6-N7-C8-C9 -179° | 5.8 |
| 5 | C1-C2-O3-C4 -159°; C2-O3-C4-C5 72°; O3-C4-C5-C6 30°; C5-C6-N7-C8 -177°; C6-N7-C8-C9 -4° | 10.1 |

### C=CO[C@@H](/C=C/NC(C)=O)CC(=O)O

| conformer | shape | relative energy (kJ/mol) |
| --- | --- | --- |
| 1 | C1-C2-O3-C4 -10°; C2-O3-C4-C5 83°; O3-C4-C5-C6 6°; C5-C6-N7-C8 -3°; C6-N7-C8-C9 -178° | 0.0 |
| 2 | C1-C2-O3-C4 159°; C2-O3-C4-C5 162°; O3-C4-C5-C6 -129°; C5-C6-N7-C8 180°; C6-N7-C8-C9 177° | 3.1 |
| 3 | C1-C2-O3-C4 -157°; C2-O3-C4-C5 84°; O3-C4-C5-C6 121°; C5-C6-N7-C8 -179°; C6-N7-C8-C9 -178° | 3.3 |
| 4 | C1-C2-O3-C4 159°; C2-O3-C4-C5 158°; O3-C4-C5-C6 124°; C5-C6-N7-C8 -178°; C6-N7-C8-C9 178° | 4.4 |
| 5 | C1-C2-O3-C4 -7°; C2-O3-C4-C5 81°; O3-C4-C5-C6 11°; C5-C6-N7-C8 1°; C6-N7-C8-C9 177° | 5.7 |